## Reaction energies, calculated (gas phase, 298.15 K, from a machine-learned potential, ±2 kJ/mol)

reaction	type	heat of reaction (kJ/mol)
CC(=O)C(=N)CC1CO1 + methylamine, CN -> CN=C(C)C(=N)CC1CO1 + water, O	imine formation with methylamine	0
CC(=O)C(=N)CC1CO1 + hydroxylamine, NO -> CC(=NO)C(=N)CC1CO1 + water, O	oxime formation	-52
NC(=O)c1cc(O)no1 + methane, C -> Cc1cc(O)no1 + formamide, NC=O	exchange of groups with methane	21
NC(=O)c1cc(O)no1 + chlorine, ClCl -> NC(=O)c1onc(O)c1Cl + hydrogen chloride, Cl	chlorination of the aromatic ring	-92
CSC1C=C1C1CO1 + water, O -> CSC1CC1(O)C1CO1	addition of water to the C=C bond	-146
CSC1C=C1C1CO1 + water, O -> CSC1C(O)C1C1CO1	addition of water to the C=C bond	-133
Cc1ccc(O)cc1 + chlorine, ClCl -> Cc1ccc(O)cc1Cl + hydrogen chloride, Cl	chlorination of the aromatic ring	-126
Cc1ccc(O)cc1 + nitric acid, O[N+](=O)[O-] -> Cc1ccc(O)cc1[N+](=O)[O-] + water, O	nitration of the aromatic ring with nitric acid	-120
N#CNC(=S)N[N+](=O)[O-] + water, O -> NC(=O)NC(=S)N[N+](=O)[O-]	addition of water to the C≡N bond	-150
COCC(Cl)CO + methane, C -> CC(Cl)CO + dimethyl ether, COC	exchange of groups with methane	19
COCC(Cl)CO -> C=C(Cl)COC + water, O	loss of water	43
C=CC=CC(=C)CO + water, O -> C=CC=CC(C)(O)CO	addition of water to the C=C bond	-49
C=CC=CC(=C)CO + hydrogen chloride, Cl -> C=CC=CC(CO)CCl	addition of hydrogen chloride to the C=C bond	-43
NCNC(=O)C(N)CF + chlorine, ClCl -> NCNC(=O)C(N)C(F)Cl + hydrogen chloride, Cl	chlorination of a saturated carbon	-133
NCNC(=O)C(N)CF + methane, C -> CCF + NCNC(=O)CN	exchange of groups with methane	20
C=CC(=C)C=C[SiH3] + water, O -> C=CC(C=C[SiH3])CO	addition of water to the C=C bond	-14
C=CC(=C)C=C[SiH3] + hydrogen chloride, Cl -> C=C(C=C[SiH3])CCCl	addition of hydrogen chloride to the C=C bond	-59
CCC([SiH3])Cl + chlorine, ClCl -> CCC([SiH3])(Cl)Cl + hydrogen chloride, Cl	chlorination of a saturated carbon	-116
CCC([SiH3])Cl -> CC=C[SiH3] + hydrogen chloride, Cl	loss of hydrogen chloride	49
CC(=O)NC=C=CCl + hydrogen, [H][H] -> CC(=O)NCC=CCl	hydrogenation of the C=C bond	-179
CC(=O)NC=C=CCl + hydrogen chloride, Cl -> CC(=O)NC=CC(Cl)Cl	addition of hydrogen chloride to the C=C bond	-122
CCCC(C)OO + dimethyl sulfide, CSC -> CCCC(C)O + dimethyl sulfoxide, CS(C)=O	oxidation of dimethyl sulfide by the hydroperoxide	-188
CCCC(C)OO + methane, C -> butane, CCCC + CCOO	exchange of groups with methane	27